## Computed length of the C-C bond by substituent (gas phase)

substituent: molecule; length of the C-C bond (Å)
benzyl: O=[N+]([O-])CC#CCc1ccccc1; 1.446
methoxymethyl: COCC#CC[N+](=O)[O-]; 1.446
2-oxopropyl: CC(=O)CC#CC[N+](=O)[O-]; 1.447
hydroxymethyl: O=[N+]([O-])CC#CCO; 1.451
4-chlorophenyl: O=[N+]([O-])CC#Cc1ccc(Cl)cc1; 1.452
cyclobutyl: O=[N+]([O-])CC#CC1CCC1; 1.452
4-pyridyl: O=[N+]([O-])CC#Cc1ccncc1; 1.452
aminomethyl: NCC#CC[N+](=O)[O-]; 1.452
propargyl: C#CCC#CC[N+](=O)[O-]; 1.453
H: C#CC[N+](=O)[O-]; 1.453
trifluoromethyl: O=[N+]([O-])CC#CC(F)(F)F; 1.453